Relaxed molecules, calculated positions (Å). Atoms in the order of the SMILES, hydrogens last

## C(/C=C\[C@H]1CO1)=C/Cc1ccccc1

28
C(/C=C\[C@H]1CO1)=C/Cc1ccccc1
C -0.297 -1.513 -0.708
C -0.139 -1.843 0.699
C 0.696 -2.769 1.201
C 1.617 -3.617 0.428
C 2.891 -4.046 1.016
O 1.795 -4.951 0.937
C -1.061 -0.521 -1.194
C -1.878 0.454 -0.401
C -1.251 1.832 -0.373
C -1.985 2.961 -0.731
C -1.410 4.228 -0.680
C -0.092 4.379 -0.270
C 0.649 3.257 0.087
C 0.075 1.993 0.031
H 0.252 -2.111 -1.423
H -0.738 -1.287 1.410
H 0.722 -2.932 2.272
H 1.562 -3.573 -0.651
H 3.725 -4.271 0.365
H 3.140 -3.717 2.018
H -1.071 -0.372 -2.268
H -2.873 0.532 -0.842
H -2.016 0.102 0.621
H -3.012 2.847 -1.050
H -1.993 5.093 -0.963
H 0.356 5.361 -0.231
H 1.678 3.366 0.404
H 0.659 1.122 0.298

## C=C(C)C(=C)CO/C=C\NC(C)=O

28
C=C(C)C(=C)CO/C=C\NC(C)=O
C 0.777 1.886 1.448
C 1.451 0.833 1.934
C 1.572 0.621 3.415
C 2.097 -0.147 1.043
C 2.788 -1.196 1.514
C 2.004 0.045 -0.447
O 0.669 -0.020 -0.949
C 0.069 -1.240 -0.801
C -1.181 -1.417 -1.230
N -1.901 -0.385 -1.827
C -3.190 -0.537 -2.254
C -3.815 0.691 -2.867
O -3.793 -1.588 -2.145
H 0.650 2.049 0.390
H 0.321 2.598 2.120
H 1.140 -0.336 3.709
H 1.055 1.409 3.955
H 2.617 0.617 3.729
H 2.911 -1.378 2.571
H 3.256 -1.896 0.835
H 2.362 1.032 -0.734
H 2.617 -0.706 -0.951
H 0.636 -2.027 -0.327
H -1.696 -2.358 -1.141
H -1.444 0.504 -1.931
H -4.186 0.434 -3.855
H -4.665 0.986 -2.257
H -3.124 1.527 -2.946

## C#CCNC(=O)NS(C)(=O)=O

19
C#CCNC(=O)NS(C)(=O)=O
C -3.139 -1.731 -1.510
C -2.169 -1.067 -1.768
C -0.975 -0.283 -2.074
N -0.107 -0.226 -0.909
C 0.926 0.644 -0.926
O 1.128 1.464 -1.797
N 1.801 0.574 0.180
S 1.536 -0.110 1.650
C 0.304 0.898 2.402
O 2.756 0.042 2.364
O 0.956 -1.397 1.428
H -3.997 -2.314 -1.286
H -1.245 0.734 -2.349
H -0.454 -0.719 -2.929
H -0.057 -1.023 -0.293
H 2.535 1.265 0.156
H 0.703 1.899 2.532
H 0.078 0.447 3.365
H -0.578 0.899 1.767

## C=CCC(=O)CC(=O)CCl

19
C=CCC(=O)CC(=O)CCl
C 2.060 1.808 -1.040
C 1.405 1.607 0.102
C 1.544 0.371 0.943
C 0.227 -0.375 0.987
O -0.513 -0.319 1.944
C -0.119 -1.191 -0.244
C -1.550 -1.667 -0.246
O -1.835 -2.839 -0.316
C -2.667 -0.649 -0.118
Cl -2.281 0.917 -0.873
H 1.921 2.712 -1.615
H 2.759 1.076 -1.423
H 0.709 2.355 0.464
H 2.317 -0.274 0.522
H 1.805 0.627 1.969
H 0.531 -2.066 -0.280
H 0.081 -0.583 -1.129
H -3.560 -1.046 -0.587
H -2.839 -0.465 0.939

## CS[C@H]1NC(=O)NC1=O

15
CS[C@H]1NC(=O)NC1=O
C -0.196 -0.870 1.834
S -0.063 0.927 1.840
C 0.009 1.235 0.065
N 1.188 0.727 -0.598
C 0.909 -0.299 -1.461
O 1.680 -1.015 -2.046
N -0.487 -0.353 -1.545
C -1.117 0.526 -0.700
O -2.300 0.690 -0.569
H -1.153 -1.184 1.426
H 0.625 -1.322 1.281
H -0.132 -1.181 2.873
H -0.102 2.313 -0.045
H 2.101 0.786 -0.186
H -0.964 -0.983 -2.165

## O=C(O)C[C@@H]1CC[C@H](S)CC1

25
O=C(O)C[C@@H]1CC[C@H](S)CC1
O 0.882 -2.076 2.467
C 1.554 -1.080 2.390
O 2.336 -0.658 3.406
C 1.670 -0.182 1.190
C 0.572 -0.400 0.162
C 0.912 0.314 -1.143
C -0.179 0.105 -2.190
C -1.559 0.534 -1.691
S -1.581 2.360 -1.591
C -1.879 -0.133 -0.355
C -0.782 0.078 0.682
H 2.229 -1.305 4.114
H 1.689 0.854 1.534
H 2.654 -0.376 0.754
H 0.503 -1.475 -0.035
H 1.038 1.382 -0.946
H 1.864 -0.052 -1.533
H -0.237 -0.959 -2.434
H 0.067 0.634 -3.112
H -2.304 0.253 -2.433
H -2.866 2.474 -1.239
H -2.836 0.230 0.023
H -1.995 -1.206 -0.540
H -0.712 1.143 0.923
H -1.038 -0.455 1.598